Enthalpies of isomers of C18H27N3OS (calculated, gas phase, 298.15 K, ±0.014 eV)

| isomer | enthalpy above the lowest of these (eV) |
| --- | --- |
| C=C[C@]1(/C=C\c2cnc(NCSC)o2)CC[C@H]2CCCC[C@H]2N1 | 0.150 |
| C=C[C@]1(/C=C/c2cnc(NCSC)o2)CC[C@H]2CCCC[C@H]2N1 | 0.101 |
| C=C[C@]1(/C=C/c2cnc(NCSC)o2)CC[C@@H]2CCCC[C@@H]2N1 | 0.014 |
| C=C[C@]1(/C=C/c2cnc(NCSC)o2)CC[C@H]2CCCC[C@@H]2N1 | 0.000 |